## Heats of reaction, calculated (gas phase, 298.15 K, machine-learned potential, ±3 kJ/mol)

reaction: reaction enthalpy (kJ/mol); ΔG (kJ/mol)
CON1CCC(F)C1 + ClCl = CON1CC(F)CC1Cl + Cl: -133; -131